# Calculated bond dissociation enthalpies of CCCC(N)CF (gas phase, 298.15 K, ±0.019 eV)

| bond | radicals formed | bond dissociation enthalpy (eV) |
| --- | --- | --- |
| C-C | [CH2]CC + N[CH]CF | 3.534 |
| C-C | CCC[CH]N + [CH2]F | 3.733 |
| C-N | CCC[CH]CF + [NH2] | 3.782 |
| C-C | [CH2]C + [CH2]C(N)CF | 3.849 |
| C-C | [CH3] + [CH2]CC(N)CF | 3.865 |
| C-H | CCC[C](N)CF + [H] | 3.966 |
| C-H | C[CH]CC(N)CF + [H] | 4.273 |
| C-H | CC[CH]C(N)CF + [H] | 4.307 |
| C-H | CCCC(N)[CH]F + [H] | 4.360 |
| N-H | CCCC([NH])CF + [H] | 4.382 |
| C-H | [CH2]CCC(N)CF + [H] | 4.407 |
| C-F | [CH2]C(N)CCC + [F] | 4.954 |